## Electron affinities of radicals, computed (gas phase, 298.15 K, ±1.9 kJ/mol)

| radical | anion | electron affinity (kJ/mol) |
| --- | --- | --- |
| CCC1CCC[N]C1 | CCC1CCC[N-]C1 | 75 |